**Conformers of C=C(C)/C=C\C(=O)CF, computed (isolated molecules, atoms numbered as in the SMILES, hydrogens last, machine-learned potential, ±0.004 eV)**

conformer,shape,relative energy (eV)
1,C1-C2-C4-C5 -171°; C4-C5-C6-O7 32°; C5-C6-C8-F9 5°,0.000
2,C1-C2-C4-C5 51°; C4-C5-C6-O7 -139°; C5-C6-C8-F9 15°,0.015
3,C1-C2-C4-C5 180°; C4-C5-C6-O7 0°; C5-C6-C8-F9 1°,0.043
4,C1-C2-C4-C5 88°; C4-C5-C6-O7 22°; C5-C6-C8-F9 6°,0.074
5,C1-C2-C4-C5 -84°; C4-C5-C6-O7 -25°; C5-C6-C8-F9 -2°,0.075